**Conformers, computed (gas phase, atoms numbered as in the SMILES, hydrogens last, ±0.4 kJ/mol)**

**COC(=O)c1cccc(/C=C/CC(C)=O)c1**

conformer: shape | energy above the lowest (kJ/mol)
- 1: C1-O2-C3-O4 0°; O2-C3-C5-C6 0°; C8-C9-C10-C11 9°; C10-C11-C12-C13 128°; C11-C12-C13-C14 -169° | 0.00
- 2: C1-O2-C3-O4 0°; O2-C3-C5-C6 2°; C8-C9-C10-C11 -5°; C10-C11-C12-C13 113°; C11-C12-C13-C14 -86° | 0.25
- 3: C1-O2-C3-O4 0°; O2-C3-C5-C6 0°; C8-C9-C10-C11 -16°; C10-C11-C12-C13 -114°; C11-C12-C13-C14 87° | 0.29
- 4: C1-O2-C3-O4 0°; O2-C3-C5-C6 -179°; C8-C9-C10-C11 14°; C10-C11-C12-C13 130°; C11-C12-C13-C14 -169° | 0.54

**OCCCc1ccc(Cl)cc1**

- 1: H12-O1-C2-C3 -178°; O1-C2-C3-C4 -59°; C2-C3-C4-C5 -60°; C3-C4-C5-C6 100° | 0.00
- 2: H12-O1-C2-C3 -67°; O1-C2-C3-C4 -57°; C2-C3-C4-C5 -62°; C3-C4-C5-C6 95° | 1.24
- 3: H12-O1-C2-C3 -179°; O1-C2-C3-C4 62°; C2-C3-C4-C5 179°; C3-C4-C5-C6 85° | 2.89
- 4: H12-O1-C2-C3 84°; O1-C2-C3-C4 -58°; C2-C3-C4-C5 -55°; C3-C4-C5-C6 112° | 4.16
- 5: H12-O1-C2-C3 175°; O1-C2-C3-C4 178°; C2-C3-C4-C5 62°; C3-C4-C5-C6 -110° | 5.08

**CN(C)[C@@H]1C=CCC[C@@H]1Cc1ccccc1**

- 1: C1-N2-C4-C5 -74°; C8-C9-C10-C11 172°; C9-C10-C11-C12 109° | 0.00
- 2: C1-N2-C4-C5 179°; C8-C9-C10-C11 62°; C9-C10-C11-C12 69° | 1.06
- 3: C1-N2-C4-C5 55°; C8-C9-C10-C11 65°; C9-C10-C11-C12 73° | 3.64
- 4: C1-N2-C4-C5 -92°; C8-C9-C10-C11 59°; C9-C10-C11-C12 69° | 6.84

**CN(C)[C@@H]1C=CCC[C@H]1Cc1ccccc1**

- 1: C1-N2-C4-C5 -72°; C8-C9-C10-C11 64°; C9-C10-C11-C12 91° | 0.00
- 2: C1-N2-C4-C5 -75°; C8-C9-C10-C11 -66°; C9-C10-C11-C12 106° | 0.78
- 3: C1-N2-C4-C5 -162°; C8-C9-C10-C11 -167°; C9-C10-C11-C12 71° | 4.20
- 4: C1-N2-C4-C5 -162°; C8-C9-C10-C11 -59°; C9-C10-C11-C12 109° | 6.62
- 5: C1-N2-C4-C5 -70°; C8-C9-C10-C11 -147°; C9-C10-C11-C12 71° | 8.35

**COCBCc1ccncc1**

- 1: C1-O2-C3-B4 -82°; O2-C3-B4-C5 -11°; C3-B4-C5-C6 -90°; B4-C5-C6-C7 -94° | 0.00
- 2: C1-O2-C3-B4 -177°; O2-C3-B4-C5 -173°; C3-B4-C5-C6 103°; B4-C5-C6-C7 82° | 2.10
- 3: C1-O2-C3-B4 178°; O2-C3-B4-C5 173°; C3-B4-C5-C6 134°; B4-C5-C6-C7 -105° | 2.96
- 4: C1-O2-C3-B4 180°; O2-C3-B4-C5 180°; C3-B4-C5-C6 -179°; B4-C5-C6-C7 89° | 6.58
- 5: C1-O2-C3-B4 179°; O2-C3-B4-C5 178°; C3-B4-C5-C6 63°; B4-C5-C6-C7 84° | 7.22

**CS(=O)(=O)c1ccc(C=O)cn1**

- 1: C1-S2-C5-C6 138°; C7-C8-C9-O10 0° | 0.00
- 2: C1-S2-C5-C6 137°; C7-C8-C9-O10 -179° | 1.57